Bond strengths of C=NOC(=O)CC (calculated, isolated molecules, 298.15 K, from a machine-learned potential, ±1.8 kJ/mol)

bond: radicals formed | bond dissociation enthalpy (kJ/mol)
C-H: [CH]=NOC(=O)CC + [H] | 437.6
C-H: [CH2]CC(=O)ON=C + [H] | 426.5
C-H: C=NOC(=O)[CH]C + [H] | 391.9
C-C: C=NO[C]=O + [CH2]C | 382.3
C-C: [CH2]C(=O)ON=C + [CH3] | 363.1
C-O: C=N[O] + CC[C]=O | 300.8
N-O: C=[N] + CCC([O])=O | 207.2